# Isomers, computed (gas phase, 298.15 K)

## C13H20O5 (±0.012 eV)

| isomer | ΔH relative to the lowest isomer listed (eV) |
| --- | --- |
| COC(=O)[C@]12CC[C@H](C)[C@]1(O)[C@H]1OC[C@@H]1[C@@H](O)C2 | 0.754 |
| COC(=O)[C@]12CC[C@H](C)[C@]1(O)[C@@H]1OC[C@@H]1[C@@H](O)C2 | 0.246 |
| COC(=O)[C@]12CC[C@H](C)[C@]1(O)[C@H]1OC[C@H]1[C@@H](O)C2 | 0.142 |
| COC(=O)[C@]12CC[C@@H](C)[C@]1(O)[C@H]1OC[C@H]1[C@H](O)C2 | 0.000 |

## C9H15N5O3 (±0.012 eV)

| isomer | ΔH relative to the lowest isomer listed (eV) |
| --- | --- |
| C[C@]1(/N=C(\NO)c2nnno2)CC[C@H]1CCO | 0.130 |
| C[C@]1(/N=C(/NO)c2nnno2)CC[C@@H]1CCO | 0.109 |
| C[C@]1(/N=C(/NO)c2nnno2)CC[C@H]1CCO | 0.061 |
| C[C@]1(/N=C(\NO)c2nnno2)CC[C@@H]1CCO | 0.000 |

## C12H14O (±0.02 eV)

| isomer | ΔH relative to the lowest isomer listed (eV) |
| --- | --- |
| C#CC/C=C/CO[C@H](C=C)CC#C | 4.301 |
| C#CC/C=C/CO[C@H](C#CC)C=C | 4.255 |
| C=C(/C=C/C1CCC1)c1ccco1 | 1.449 |
| C=CCO[C@H](C=C)c1ccccc1 | 0.804 |
| C=C(/C=C/c1ccc(C)cc1)CO | 0.000 |

## C6H14NO5P (±0.01 eV)

| isomer | ΔH relative to the lowest isomer listed (eV) |
| --- | --- |
| COP(=O)(OC)O[C@H]1C[C@H](N)CO1 | 0.050 |
| COP(=O)(OC)O[C@H]1C[C@@H](N)CO1 | 0.000 |

## C8H12O4S (±0.01 eV)

| isomer | ΔH relative to the lowest isomer listed (eV) |
| --- | --- |
| CC(=O)C[C@H]1C(=O)OC[C@H]1[S@](C)=O | 0.042 |
| CC(=O)C[C@H]1C(=O)OC[C@H]1[S@@](C)=O | 0.037 |
| CC(=O)C[C@H]1C(=O)OC[C@@H]1[S@@](C)=O | 0.000 |
| CC(=O)C[C@H]1C(=O)OC[C@@H]1[S@](C)=O | 0.000 |

## C6H9NO4 (±0.009 eV)

| isomer | ΔH relative to the lowest isomer listed (eV) |
| --- | --- |
| COC/C=C\C(=O)C[N+](=O)[O-] | 0.046 |
| COC/C=C/C(=O)C[N+](=O)[O-] | 0.000 |

## C9H13NOS (±0.01 eV)

| isomer | ΔH relative to the lowest isomer listed (eV) |
| --- | --- |
| C=C[C@H](N/C=C/C#CC)[S@](C)=O | 0.068 |
| C=C[C@H](N/C=C/C#CC)[S@@](C)=O | 0.049 |
| C=C[C@H](N/C=C\C#CC)[S@](C)=O | 0.001 |
| C=C[C@H](N/C=C\C#CC)[S@@](C)=O | 0.000 |

## C11H14N4O4S3 (±0.014 eV)

| isomer | ΔH relative to the lowest isomer listed (eV) |
| --- | --- |
| CS(=O)(=O)[C@H]1CCS[C@]2(OC(=O)c3nccnn3)NCS[C@@H]12 | 0.178 |
| CS(=O)(=O)[C@H]1CCS[C@]2(OC(=O)c3nccnn3)NCS[C@H]12 | 0.113 |
| CS(=O)(=O)[C@H]1CCS[C@@]2(OC(=O)c3nccnn3)NCS[C@@H]12 | 0.079 |
| CS(=O)(=O)[C@H]1CCS[C@@]2(OC(=O)c3nccnn3)NCS[C@H]12 | 0.000 |